Bond dissociation enthalpies, computed (isolated molecules, 298.15 K, from a machine-learned potential, ±2 kJ/mol)

**CSc1c[nH]c(SC)n1**

| bond | radicals formed | bond dissociation enthalpy (kJ/mol) |
| --- | --- | --- |
| C-S | methyl radical ([CH3]) + CSc1nc([S])c[nH]1 | 267 |
| C-S | C[S] + CSc1n[c]c[nH]1 | 384 |
| C-S | CSc1c[nH][c]n1 + C[S] | 383 |
| C-S | CSc1c[nH]c([S])n1 + methyl radical ([CH3]) | 258 |
| C-H | [CH2]Sc1c[nH]c(SC)n1 + hydrogen atom ([H]) | 397 |
| C-H | CSc1[c][nH]c(SC)n1 + hydrogen atom ([H]) | 481 |
| N-H | CSC1=C[N]C(SC)=N1 + hydrogen atom ([H]) | 332 |
| C-H | [CH2]Sc1nc(SC)c[nH]1 + hydrogen atom ([H]) | 400 |

**O=C(O)CCC(F)F**

| bond | radicals formed | bond dissociation enthalpy (kJ/mol) |
| --- | --- | --- |
| C-O | O=[C]CCC(F)F + hydroxyl radical ([OH]) | 459 |
| C-C | O=[C]O + [CH2]CC(F)F | 389 |
| C-C | [CH2]C(=O)O + [CH2]C(F)F | 371 |
| C-C | [CH2]CC(=O)O + F[CH]F | 401 |
| C-F | O=C(O)CC[CH]F + fluorine atom ([F]) | 508 |
| O-H | [O]C(=O)CCC(F)F + hydrogen atom ([H]) | 462 |
| C-H | O=C(O)[CH]CC(F)F + hydrogen atom ([H]) | 398 |
| C-H | O=C(O)C[CH]C(F)F + hydrogen atom ([H]) | 425 |
| C-H | O=C(O)CC[C](F)F + hydrogen atom ([H]) | 425 |